## Computed geometry (isolated molecules, Å, at the energy minimum)

### OB(O)[C@@H]1CC[C@H](C(F)(F)F)CC1, C7H12BF3O2

25
OB(O)[C@@H]1CC[C@H](C(F)(F)F)CC1
O 2.2275 2.4930 0.9353
B 0.8921 2.2393 1.0854
O 0.2337 2.9057 2.0742
C 0.0725 1.2314 0.1870
C -0.7755 0.2845 1.0483
C -1.6314 -0.6453 0.1924
C -0.8363 -1.4214 -0.8626
C -0.0952 -2.6038 -0.2800
F 0.5407 -3.2983 -1.2360
F -0.9366 -3.4566 0.3217
F 0.8324 -2.2720 0.6316
C 0.0799 -0.4941 -1.6667
C 0.9286 0.4313 -0.7976
H 2.6315 1.9778 0.2365
H 0.8182 3.4941 2.5569
H -0.6275 1.8423 -0.4015
H -0.1203 -0.3026 1.6950
H -1.4210 0.8670 1.7048
H -2.1951 -1.3379 0.8175
H -2.3638 -0.0399 -0.3474
H -1.5414 -1.8896 -1.5529
H -0.5683 0.1237 -2.2928
H 0.7058 -1.0790 -2.3404
H 1.4793 1.1063 -1.4593
H 1.6701 -0.1557 -0.2495

Rotational constants (GHz): 1.586, 0.428, 0.407

### OB(O)[C@@H]1CC[C@H](CCl)CC1, C7H14BClO2

25
OB(O)[C@@H]1CC[C@H](CCl)CC1
O -0.0708 3.0562 -0.2220
B 0.8717 2.1082 0.0419
O 1.6969 2.3337 1.1103
C 0.9886 0.8531 -0.9154
C -0.3434 0.4988 -1.5865
C -1.3264 -0.0987 -0.5843
C -0.7423 -1.3294 0.1108
C -1.7554 -1.8645 1.1021
Cl -1.2354 -3.4089 1.8456
C 0.5885 -0.9863 0.7725
C 1.5668 -0.3939 -0.2373
H -0.0136 3.7897 0.3944
H 2.3257 1.6271 1.2555
H 1.6868 1.1672 -1.7025
H -0.7796 1.3840 -2.0477
H -0.1642 -0.2299 -2.3830
H -1.5754 0.6562 0.1693
H -2.2593 -0.3641 -1.0863
H -0.5655 -2.1025 -0.6445
H -2.7086 -2.0671 0.6209
H -1.9099 -1.1646 1.9209
H 1.0119 -1.8758 1.2390
H 0.4012 -0.2627 1.5752
H 2.5233 -0.1772 0.2486
H 1.7883 -1.1485 -0.9977

Rotational constants (GHz): 1.803, 0.461, 0.436

### OB(O)[C@@H]1CC[C@@H](F)CC1, C6H12BFO2

22
OB(O)[C@@H]1CC[C@@H](F)CC1
O -0.4355 2.1128 2.3342
B -0.1920 2.0728 0.9887
O 0.1983 3.2305 0.3867
C -0.3306 0.7761 0.0976
C -0.7584 -0.4748 0.8695
C -0.8871 -1.6916 -0.0447
C 0.4102 -1.9289 -0.7834
F 0.2525 -3.0199 -1.6388
C 0.8293 -0.7205 -1.5877
C 0.9659 0.4995 -0.6798
H -0.6982 1.2653 2.6934
H 0.2540 3.9560 1.0126
H -1.1084 0.9919 -0.6472
H -0.0166 -0.6946 1.6469
H -1.7117 -0.3086 1.3774
H -1.6735 -1.5178 -0.7831
H -1.1552 -2.5835 0.5217
H 1.1997 -2.2022 -0.0770
H 0.0666 -0.5343 -2.3480
H 1.7663 -0.9321 -2.1032
H 1.7823 0.3295 0.0307
H 1.2421 1.3745 -1.2663

Rotational constants (GHz): 3.069, 0.680, 0.586

### OB(O)[C@@H]1CC[C@H](O)CC1, C6H13BO3

23
OB(O)[C@@H]1CC[C@H](O)CC1
O -0.8871 -0.1270 3.1276
B -1.0880 0.6774 2.0393
O -2.1168 1.5697 2.1000
C -0.2093 0.6278 0.7294
C -1.0830 0.3765 -0.5098
C -0.2512 0.3956 -1.7873
C 0.9052 -0.5952 -1.7334
O 0.4335 -1.9412 -1.6626
C 1.7626 -0.3756 -0.4992
C 0.9290 -0.3950 0.7782
H -0.1547 -0.7323 3.0069
H -2.5833 1.5147 2.9368
H 0.2355 1.6258 0.6105
H -1.8746 1.1234 -0.5654
H -1.5686 -0.5984 -0.4137
H 0.1622 1.3966 -1.9409
H -0.8760 0.1760 -2.6579
H 1.5270 -0.4772 -2.6270
H -0.1555 -2.0901 -2.4049
H 2.5367 -1.1429 -0.4684
H 2.2603 0.5927 -0.5950
H 1.5836 -0.2022 1.6329
H 0.5125 -1.3992 0.9039

Rotational constants (GHz): 2.521, 0.789, 0.696

### OB(O)[C@@H]1CC[C@H](c2ccc(F)cc2)CC1, C12H16BFO2

32
OB(O)[C@@H]1CC[C@H](c2ccc(F)cc2)CC1
O 2.8738 -2.4719 0.8120
B 1.7026 -2.7268 0.1498
O 0.8733 -3.6581 0.6984
C 1.2960 -2.0437 -1.2190
C 1.8807 -0.6389 -1.4059
C 1.2302 0.3661 -0.4600
C -0.2880 0.4059 -0.6601
C -0.9457 1.4237 0.2366
C -0.9147 1.2906 1.6270
C -1.5160 2.2298 2.4556
C -2.1534 3.3116 1.8753
F -2.7389 4.2242 2.6710
C -2.2099 3.4822 0.5064
C -1.6008 2.5286 -0.3038
C -0.8811 -0.9951 -0.4860
C -0.2225 -1.9991 -1.4265
H 3.4077 -1.8021 0.3849
H 1.2474 -4.0355 1.4978
H 1.7229 -2.6941 -1.9940
H 2.9670 -0.6363 -1.2708
H 1.7116 -0.3124 -2.4364
H 1.4445 0.0906 0.5782
H 1.6462 1.3636 -0.6130
H -0.4723 0.7150 -1.6952
H -0.4170 0.4415 2.0763
H -1.4983 2.1331 3.5310
H -2.7203 4.3385 0.0916
H -1.6389 2.6486 -1.3786
H -1.9580 -0.9587 -0.6591
H -0.7399 -1.3229 0.5483
H -0.6513 -2.9887 -1.2720
H -0.4369 -1.7093 -2.4600

Rotational constants (GHz): 1.215, 0.236, 0.223

### OB(O)[C@@H]1CC[C@H](c2ccccc2)CC1, C12H17BO2

32
OB(O)[C@@H]1CC[C@H](c2ccccc2)CC1
O -1.7810 3.4238 0.0188
B -1.1887 2.7898 -1.0321
O -0.1488 3.4383 -1.6426
C -1.7610 1.3918 -1.5056
C -2.3651 0.5849 -0.3497
C -1.2802 0.0662 0.5880
C -0.2498 -0.7856 -0.1595
C 0.8194 -1.3202 0.7594
C 1.0085 -2.6931 0.9086
C 1.9917 -3.1956 1.7562
C 2.8051 -2.3255 2.4710
C 2.6289 -0.9523 2.3305
C 1.6461 -0.4563 1.4827
C 0.3482 0.0074 -1.3260
C -0.7440 0.5260 -2.2577
H -1.3795 4.2801 0.1848
H 0.2327 2.9364 -2.3631
H -2.5735 1.6431 -2.2002
H -3.0733 1.1984 0.2063
H -2.9204 -0.2666 -0.7558
H -1.7211 -0.5226 1.3945
H -0.7743 0.9145 1.0594
H -0.7785 -1.6461 -0.5851
H 0.3767 -3.3765 0.3551
H 2.1197 -4.2643 1.8572
H 3.5681 -2.7114 3.1322
H 3.2564 -0.2673 2.8835
H 1.5202 0.6145 1.3868
H 1.0522 -0.6224 -1.8731
H 0.9235 0.8478 -0.9235
H -1.2604 -0.3286 -2.7050
H -0.2978 1.0712 -3.0958

Rotational constants (GHz): 1.283, 0.311, 0.294